Calculated conformers of CN(C)[C@H]1C[C@@H]1c1ccc(C(F)(F)F)cc1 (gas phase, atoms numbered as in the SMILES, hydrogens last, ±0.4 kJ/mol)

{"conformer": "1", "shape": "C1-N2-C4-C5 84°; C5-C6-C7-C8 -128°; C9-C10-C11-F12 32°", "delta_e_kj_per_mol": 0.0}
{"conformer": "2", "shape": "C1-N2-C4-C5 -153°; C5-C6-C7-C8 72°; C9-C10-C11-F12 -31°", "delta_e_kj_per_mol": 0.5}
{"conformer": "3", "shape": "C1-N2-C4-C5 -148°; C5-C6-C7-C8 -26°; C9-C10-C11-F12 -54°", "delta_e_kj_per_mol": 9.5}
{"conformer": "4", "shape": "C1-N2-C4-C5 75°; C5-C6-C7-C8 -131°; C9-C10-C11-F12 30°", "delta_e_kj_per_mol": 17.3}